**Conformers (computed, isolated molecules, atoms numbered as in the SMILES, hydrogens last, from a machine-learned potential, ±0.4 kJ/mol)**

COc1ccc(N2C[C@H]2N(C)C)cc1:

conformer: shape | relative energy (kJ/mol)
1: C1-O2-C3-C4 -2°; C5-C6-N7-C8 -54°; C8-C9-N10-C11 -92° | 0.00
2: C1-O2-C3-C4 0°; C5-C6-N7-C8 128°; C8-C9-N10-C11 146° | 0.23

CNc1cc(OC(F)(F)F)nc2c1[C@H](CN)[C@](C(C)C)(N(C)C)S2:

1: C1-N2-C3-C4 6°; C4-C5-O6-C7 180°; C5-O6-C7-F8 -180°; C13-C14-C15-N16 92°; C14-C15-N16-H33 179°; hydrogen bond N2-H···N16 1.91 Å | 0.00
2: C1-N2-C3-C4 6°; C4-C5-O6-C7 8°; C5-O6-C7-F8 177°; C13-C14-C15-N16 92°; C14-C15-N16-H33 179°; hydrogen bond N2-H···N16 1.91 Å | 6.68
3: C1-N2-C3-C4 7°; C4-C5-O6-C7 -97°; C5-O6-C7-F8 61°; C13-C14-C15-N16 92°; C14-C15-N16-H33 62°; hydrogen bond N2-H···N16 1.91 Å | 19.42
4: C1-N2-C3-C4 -9°; C4-C5-O6-C7 -2°; C5-O6-C7-F8 -60°; C13-C14-C15-N16 57°; C14-C15-N16-H33 -83°; hydrogen bond N2-H···N16 2.16 Å | 21.25
5: C1-N2-C3-C4 -9°; C4-C5-O6-C7 -177°; C5-O6-C7-F8 61°; C13-C14-C15-N16 77°; C14-C15-N16-H33 -151°; hydrogen bond N2-H···N16 2.09 Å | 27.54

CNc1cc(OC(F)(F)F)nc2c1[C@H](CN)[C@@](C(C)C)(N(C)C)S2:

1: C1-N2-C3-C4 -10°; C4-C5-O6-C7 3°; C5-O6-C7-F8 179°; C13-C14-C15-N16 58°; C14-C15-N16-H33 -82°; hydrogen bond N2-H···N16 2.23 Å | 0.00
2: C1-N2-C3-C4 13°; C4-C5-O6-C7 -175°; C5-O6-C7-F8 -64°; C13-C14-C15-N16 167°; C14-C15-N16-H33 -158° | 4.27
3: C1-N2-C3-C4 13°; C4-C5-O6-C7 -43°; C5-O6-C7-F8 -46°; C13-C14-C15-N16 161°; C14-C15-N16-H33 -68° | 5.31
4: C1-N2-C3-C4 12°; C4-C5-O6-C7 -178°; C5-O6-C7-F8 61°; C13-C14-C15-N16 153°; C14-C15-N16-H33 79° | 8.26
5: C1-N2-C3-C4 13°; C4-C5-O6-C7 2°; C5-O6-C7-F8 -62°; C13-C14-C15-N16 -49°; C14-C15-N16-H33 -178° | 10.28

C=C[C@H]1COO1:

conformer: shape; relative energy (kJ/mol)
1: C1-C2-C3-C4 134°; 0.00
2: C1-C2-C3-C4 -93°; 3.04

C#Cc1cnc(S(=O)(=O)[C@H]2CCC[C@H]3C[C@H](OCC)CC[C@@H]32)cn1:

conformer: shape | relative energy (kJ/mol)
1: N5-C6-S7-O8 -62°; C6-S7-C10-C11 50°; C15-C16-O17-C18 74°; C16-O17-C18-C19 175°; S7 on C10 equatorial; C15 on C14 equatorial; C21 on C22 equatorial; C13 on C14 equatorial; O17 on C16 axial; C10 on C22 equatorial | 0.00
2: N5-C6-S7-O8 167°; C6-S7-C10-C11 64°; C15-C16-O17-C18 70°; C16-O17-C18-C19 172° | 15.25
3: N5-C6-S7-O8 -166°; C6-S7-C10-C11 155°; C15-C16-O17-C18 68°; C16-O17-C18-C19 174° | 21.81
4: N5-C6-S7-O8 -61°; C6-S7-C10-C11 55°; C15-C16-O17-C18 161°; C16-O17-C18-C19 -178° | 22.75
5: N5-C6-S7-O8 -171°; C6-S7-C10-C11 -82°; C15-C16-O17-C18 170°; C16-O17-C18-C19 -173° | 25.15

C#Cc1cnc(S(=O)(=O)[C@H]2CCC[C@H]3C[C@@H](OCC)CC[C@H]32)cn1:

1: N5-C6-S7-O8 167°; C6-S7-C10-C11 69°; C15-C16-O17-C18 -159°; C16-O17-C18-C19 -180° | 0.00
2: N5-C6-S7-O8 -171°; C6-S7-C10-C11 177°; C15-C16-O17-C18 -68°; C16-O17-C18-C19 -172° | 7.86
3: N5-C6-S7-O8 60°; C6-S7-C10-C11 -177°; C15-C16-O17-C18 -169°; C16-O17-C18-C19 -115° | 9.61
4: N5-C6-S7-O8 47°; C6-S7-C10-C11 77°; C15-C16-O17-C18 -84°; C16-O17-C18-C19 -84° | 12.70
5: N5-C6-S7-O8 178°; C6-S7-C10-C11 -62°; C15-C16-O17-C18 -166°; C16-O17-C18-C19 -122° | 14.11